Isomers, calculated (isolated molecules, 298.15 K)

C13H11N5S (±0.8 kcal/mol):

| isomer | ΔH relative to the lowest isomer listed (kcal/mol) |
| --- | --- |
| CCc1ccc2c(/N=C/c3nnns3)cncc2c1 | 1.3 |
| NCc1cc2ccccc2cc1/N=C/c1nnns1 | 0.0 |

C15H18F3NO2 (±0.3 kcal/mol):

| isomer | ΔH relative to the lowest isomer listed (kcal/mol) |
| --- | --- |
| C[C@@H]1CC[C@H](OC(F)(F)F)C[C@@H]1C(=O)Nc1ccccc1 | 2.9 |
| C[C@@H]1CC[C@H](OC(F)(F)F)C[C@H]1C(=O)Nc1ccccc1 | 0.0 |
| C[C@@H]1CC[C@@H](OC(F)(F)F)C[C@H]1C(=O)Nc1ccccc1 | 0.6 |
| C[C@@H]1CC[C@@H](OC(F)(F)F)C[C@@H]1C(=O)Nc1ccccc1 | 1.6 |

C13H15NO (±0.2 kcal/mol):

| isomer | ΔH relative to the lowest isomer listed (kcal/mol) |
| --- | --- |
| C=C/C=C/CO[C@@H](C=C)c1ccncc1 | 0.0 |
| C=C/C=C\CO[C@@H](C=C)c1ccncc1 | 0.9 |

C9H17N3O (±0.2 kcal/mol):

| isomer | ΔH relative to the lowest isomer listed (kcal/mol) |
| --- | --- |
| CC(=O)N[C@@H]1CCN[C@H]2CCN[C@H]21 | 4.2 |
| CC(=O)N[C@@H]1CCN[C@@H]2CCN[C@H]21 | 3.5 |
| CC(=O)N[C@@H]1CCN[C@H]2CCN[C@@H]21 | 4.2 |
| CC(=O)N[C@@H]1CCN[C@@H]2CCN[C@@H]21 | 0.0 |

C11H19F3N2O (±0.3 kcal/mol):

| isomer | ΔH relative to the lowest isomer listed (kcal/mol) |
| --- | --- |
| NCC[C@@H]1CCCC[C@](/C=N/O)(C(F)(F)F)C1 | 0.0 |
| NCC[C@@H]1CCCC[C@@](/C=N/O)(C(F)(F)F)C1 | 0.4 |
| NCC[C@@H]1CCCC[C@](/C=N\O)(C(F)(F)F)C1 | 4.1 |
| NCC[C@@H]1CCCC[C@@](/C=N\O)(C(F)(F)F)C1 | 7.0 |

C9H10FNO (±0.2 kcal/mol):

| isomer | ΔH relative to the lowest isomer listed (kcal/mol) |
| --- | --- |
| COc1ccc([C@@H]2C[N@@]2F)cc1 | 0.0 |
| COc1ccc([C@@H]2C[N@]2F)cc1 | 1.8 |

C5H8ClNO3 (±0.5 kcal/mol):

| isomer | ΔH relative to the lowest isomer listed (kcal/mol) |
| --- | --- |
| O=C(O)[C@@H](CCl)N[C@H]1CO1 | 46.8 |
| CC(=O)COC(=O)[C@@H](N)Cl | 23.1 |
| O=C(O)[C@@H](NCCl)[C@H]1CO1 | 45.8 |
| CC(=O)N[C@@H](CCl)C(=O)O | 0.0 |

C16H19N5O (±0.3 kcal/mol):

| isomer | ΔH relative to the lowest isomer listed (kcal/mol) |
| --- | --- |
| C#Cc1ncnc(O[C@@H]2C[C@@H]3[C@@H](CC[C@@H]3C#C)[C@H](N)N2C)n1 | 2.2 |
| C#Cc1ncnc(O[C@@H]2C[C@H]3[C@@H](CC[C@H]3C#C)[C@@H](N)N2C)n1 | 5.3 |
| C#Cc1ncnc(O[C@@H]2C[C@@H]3[C@@H](CC[C@H]3C#C)[C@H](N)N2C)n1 | 0.8 |
| C#Cc1ncnc(O[C@@H]2C[C@@H]3[C@H](CC[C@H]3C#C)[C@H](N)N2C)n1 | 0.0 |